# Computed reaction energies (gas phase, 298.15 K, machine-learned potential, ±0.6 kcal/mol)

reaction	heat of reaction (kcal/mol)	Gibbs energy of reaction (kcal/mol)	log10 K
NCNC(=O)CC=O + water (O) = NCNC(=O)CC(O)O	-10.2	1.7	-1.3